A distorted molecule, calculated positions (Å), displacements from the relaxed shape (Å), forces (kcal/mol/Å, ±0.2) and work on the way back, half of force times distance (kcal/mol). Atoms in the order of the SMILES, hydrogens last

N#Cc1ccc(/C=N/C(=O)CCF)cc1:

atom,x (Å),y (Å),z (Å),dx (Å),dy (Å),dz (Å),Fx (kcal/mol/Å),Fy (kcal/mol/Å),Fz (kcal/mol/Å),work (kcal/mol)
N1,4.996,-3.587,0.339,0.022,0.026,-0.028,35.9,-31.6,6.6,0.1
C2,4.114,-2.867,0.271,-0.017,-0.039,0.026,-41.4,36.9,-18.0,0.6
C3,3.028,-1.927,0.085,-0.054,-0.067,-0.013,15.4,15.0,34.3,1.1
C4,2.196,-1.667,1.210,0.038,0.013,0.076,-32.7,25.6,-85.3,3.7
C5,1.117,-0.794,0.979,-0.023,-0.039,-0.012,78.8,10.6,-57.6,0.8
C6,1.033,0.064,-0.166,-0.002,0.069,0.019,11.7,-45.4,-38.9,1.9
C7,-0.109,0.941,-0.458,-0.071,-0.036,-0.094,39.9,-12.1,50.6,3.6
N8,-0.870,1.117,0.541,0.057,-0.063,0.014,-58.3,66.6,-17.9,3.9
C9,-1.873,2.207,0.237,0.003,0.016,-0.001,20.6,33.6,-5.0,-0.3
O10,-1.615,3.365,-0.132,-0.056,0.059,-0.035,1.6,-73.0,22.5,2.6
C11,-3.286,1.751,0.456,0.019,-0.013,-0.010,-28.5,76.4,10.3,0.8
C12,-3.522,0.458,-0.107,0.074,0.058,0.004,-61.8,-123.5,-15.5,5.9
F13,-3.260,0.361,-1.477,0.043,-0.051,-0.007,8.4,13.8,3.9,0.2
C14,1.950,-0.129,-1.215,-0.011,0.061,-0.003,20.8,-60.2,86.1,2.1
C15,2.968,-1.105,-1.030,-0.018,0.009,0.046,-12.1,18.2,-21.1,0.3
H16,2.260,-2.271,2.044,0.011,-0.004,0.008,2.0,-21.2,38.9,-0.2
H17,0.471,-0.627,1.710,0.055,-0.027,-0.067,-66.2,13.0,70.0,4.3
H18,-0.096,1.526,-1.355,-0.048,-0.003,-0.049,-7.0,4.8,-14.6,-0.5
H19,-3.999,2.574,0.012,-0.044,0.053,-0.024,32.4,-36.9,17.8,1.9
H20,-3.515,1.698,1.542,-0.038,-0.031,-0.003,6.9,1.2,-12.5,0.1
H21,-2.993,-0.427,0.362,-0.014,-0.058,0.013,1.8,32.7,-6.8,1.0
H22,-4.615,0.063,-0.029,0.033,-0.080,-0.027,34.9,29.8,2.2,0.6
H23,1.913,0.352,-2.109,0.037,-0.041,0.009,-4.8,36.3,-51.1,1.1
H24,3.704,-1.161,-1.819,-0.001,0.103,0.048,1.6,-10.5,1.0,0.5

Sum of the work: 36.2 kcal/mol. Energy above the relaxed shape: 36.4 kcal/mol